Conformers of C[C@H]1SC[C@@H](C(=O)Nc2ccccc2N(C)C)[C@@H]1N, calculated (isolated molecules, atoms numbered as in the SMILES, hydrogens last, ±0.4 kJ/mol)

conformer	shape	relative energy (kJ/mol)
1	C4-C5-C6-O7 -21°; C5-C6-N8-C9 177°; C6-N8-C9-C10 -15°; C13-C14-N15-C16 -25°; C5-C18-N19-H39 172°; hydrogen bond N8-H···N19 1.98 Å	0.00
2	C4-C5-C6-O7 -30°; C5-C6-N8-C9 -178°; C6-N8-C9-C10 8°; C13-C14-N15-C16 -102°; C5-C18-N19-H39 172°; hydrogen bond N8-H···N19 1.98 Å	0.31
3	C4-C5-C6-O7 100°; C5-C6-N8-C9 176°; C6-N8-C9-C10 -12°; C13-C14-N15-C16 -29°; C5-C18-N19-H39 70°	1.30
4	C4-C5-C6-O7 109°; C5-C6-N8-C9 179°; C6-N8-C9-C10 12°; C13-C14-N15-C16 -97°; C5-C18-N19-H39 65°	2.41
5	C4-C5-C6-O7 57°; C5-C6-N8-C9 -176°; C6-N8-C9-C10 4°; C13-C14-N15-C16 -95°; C5-C18-N19-H39 -50°	3.55